Relaxed molecules, computed positions (Å). Atoms in the order of the SMILES, hydrogens last

C1: at (-3.167, 0.386, -1.193)
N2: at (-2.427, -0.818, -0.859)
C3: at (-1.407, -0.750, -0.101)
C4: at (-0.656, -2.022, 0.218)
C5: at (0.707, -1.991, -0.423)
C6: at (1.860, -1.714, 0.301)
C7: at (3.080, -1.648, -0.366)
N8: at (3.219, -1.833, -1.680)
C9: at (2.105, -2.100, -2.369)
C10: at (0.843, -2.185, -1.796)
C11: at (-0.829, 0.498, 0.487)
C12: at (-0.958, 0.752, 1.852)
C13: at (-0.399, 1.890, 2.413)
C14: at (0.314, 2.778, 1.605)
C15: at (0.902, 3.952, 2.182)
N16: at (1.375, 4.901, 2.650)
C17: at (0.460, 2.524, 0.240)
C18: at (-0.112, 1.389, -0.312)
H19: at (-2.844, 1.284, -0.663)
H20: at (-4.219, 0.205, -0.979)
H21: at (-3.083, 0.557, -2.266)
H22: at (-1.242, -2.857, -0.159)
H23: at (-0.548, -2.121, 1.300)
H24: at (1.818, -1.548, 1.369)
H25: at (3.988, -1.433, 0.183)
H26: at (2.231, -2.251, -3.433)
H27: at (-0.023, -2.397, -2.409)
H28: at (-1.507, 0.061, 2.478)
H29: at (-0.507, 2.096, 3.468)
H30: at (1.022, 3.213, -0.374)
H31: at (0.004, 1.184, -1.368)

SMILES: C/N=C(/Cc1ccncc1)c1ccc(C#N)cc1

C1: at (3.737, 1.520, 0.271)
C2: at (2.830, 0.848, -0.151)
C3: at (1.728, 0.060, -0.661)
C4: at (1.213, 0.414, -2.089)
O5: at (1.706, 0.484, -3.178)
N6: at (-0.049, 0.611, -1.606)
C7: at (0.293, 0.444, -0.196)
C8: at (-0.500, -0.618, 0.526)
C9: at (-1.970, -0.265, 0.622)
C10: at (-2.831, -1.171, 1.459)
O11: at (-2.420, 0.704, 0.048)
H12: at (4.543, 2.109, 0.632)
H13: at (1.929, -1.007, -0.570)
H14: at (-0.871, 1.013, -2.025)
H15: at (0.278, 1.385, 0.354)
H16: at (-0.104, -0.780, 1.531)
H17: at (-0.420, -1.574, -0.001)
H18: at (-2.582, -1.024, 2.511)
H19: at (-3.878, -0.938, 1.301)
H20: at (-2.633, -2.215, 1.223)

SMILES: C#C[C@@H]1C(=O)N[C@H]1CC(C)=O

C1: at (-0.198, -2.673, -1.594)
O2: at (-0.062, -2.146, -0.286)
C3: at (0.789, -1.013, -0.234)
C4: at (0.973, -0.631, 1.220)
C5: at (-0.343, 0.071, 1.599)
C6: at (-0.721, 0.859, 0.336)
B7: at (-0.391, 2.416, 0.321)
O8: at (-0.283, 3.074, 1.506)
O9: at (-0.246, 3.094, -0.845)
C10: at (0.006, 0.176, -0.796)
O11: at (-0.013, 0.518, -1.962)
H12: at (-0.826, -3.554, -1.510)
H13: at (-0.660, -1.956, -2.275)
H14: at (0.778, -2.959, -1.996)
H15: at (1.712, -1.195, -0.790)
H16: at (1.193, -1.500, 1.835)
H17: at (1.806, 0.071, 1.298)
H18: at (-1.101, -0.677, 1.822)
H19: at (-0.229, 0.715, 2.466)
H20: at (-1.792, 0.809, 0.113)
H21: at (-0.112, 4.009, 1.374)
H22: at (-0.279, 2.493, -1.601)

SMILES: CO[C@@H]1CC[C@@H](B(O)O)C1=O